Geometry and vibrations (calculated, gas phase, Å, at the energy minimum)

C=C[C@@H](N[C@@H]1OCN[C@@]2(N)CCC[C@]12F)c1ccncn1, C14H20FN5O:

Frequencies (harmonic, cm-1): 22, 24, 45, 63, 76, 118, 133, 139, 189, 206, 218, 237, 274, 286, 304, 337, 346, 359, 374, 386, 391, 436, 463, 470, 501, 514, 535, 592, 603, 655, 674, 700, 716, 742, 750, 775, 786, 838, 846, 860, 875, 893, 902, 906, 934, 946, 953, 966, 984, 1000, 1010, 1020, 1021, 1022, 1024, 1050, 1088, 1098, 1108, 1118, 1144, 1166, 1179, 1188, 1189, 1202, 1222, 1230, 1247, 1254, 1264, 1268, 1306, 1309, 1314, 1316, 1323, 1339, 1344, 1356, 1371, 1380, 1407, 1420, 1421, 1460, 1489, 1494, 1500, 1504, 1510, 1513, 1519, 1598, 1630, 1638, 1694, 2964, 3064, 3066, 3072, 3082, 3085, 3112, 3125, 3137, 3140, 3140, 3156, 3178, 3187, 3216, 3236, 3477, 3496, 3530, 3586
Zero-point energy: 907 kJ/mol
Entropy at 298.15 K (vibrations below 60 cm^-1 counted as 60): 575.3 J/(mol K)
Rotational constants (GHz): 0.574, 0.199, 0.177

41
C=C[C@@H](N[C@@H]1OCN[C@@]2(N)CCC[C@]12F)c1ccncn1 C14H20FN5O
H 0.28 -2.52 0.45
C 1.41 -0.51 2.07
C -3.75 0.95 -1.05
C -0.83 0.06 0.98
H -1.89 -0.12 1.10
C 1.88 -1.62 3.00
H -4.73 0.51 -1.19
C -2.64 0.31 -1.45
C -0.53 1.05 -2.57
H -3.69 1.91 -0.57
H -0.90 -2.90 1.70
C -1.20 1.32 -3.76
H -1.34 1.85 -0.80
F -0.66 -0.85 3.10
N -0.49 -0.05 -0.41
H -2.70 -0.67 -1.91
O -0.64 1.36 1.55
C -0.05 -0.93 1.84
C 0.05 -2.40 1.51
H 0.69 2.72 2.18
C 1.20 -2.89 2.43
C -0.43 1.52 -4.89
N 0.81 0.99 -2.53
H 0.82 -3.51 3.23
C 1.45 1.20 -3.68
H -0.88 1.73 -5.85
H 1.10 0.86 3.51
H 2.27 -1.46 0.46
H 1.22 1.80 0.75
H 3.03 -0.10 0.94
N 2.12 -0.52 0.79
H 2.97 -1.68 3.01
H 1.91 -3.49 1.86
N 0.91 1.46 -4.87
H 0.51 0.08 -0.56
H 2.53 1.15 -3.64
N 1.49 0.85 2.57
H 1.54 -1.43 4.02
C 0.72 1.74 1.73
H -2.28 1.37 -3.79
C -1.26 0.85 -1.26

C=C[C@@H](N[C@@H]1OCN[C@]2(N)CCC[C@@]12F)c1ccncn1, C14H20FN5O:

Frequencies (harmonic, cm-1): 22, 32, 44, 63, 78, 118, 128, 138, 182, 192, 217, 239, 252, 270, 300, 327, 336, 355, 374, 377, 395, 430, 463, 469, 488, 514, 533, 558, 599, 655, 680, 698, 715, 741, 754, 776, 794, 832, 844, 852, 871, 892, 906, 913, 927, 950, 952, 965, 985, 1003, 1011, 1021, 1022, 1024, 1041, 1053, 1080, 1097, 1099, 1119, 1126, 1161, 1179, 1188, 1203, 1214, 1219, 1234, 1246, 1255, 1265, 1285, 1302, 1308, 1313, 1315, 1329, 1336, 1344, 1349, 1365, 1381, 1410, 1421, 1424, 1459, 1487, 1491, 1500, 1504, 1506, 1516, 1518, 1599, 1630, 1641, 1693, 2977, 3058, 3064, 3066, 3069, 3076, 3113, 3126, 3139, 3140, 3141, 3158, 3178, 3190, 3216, 3235, 3496, 3514, 3531, 3586
Zero-point energy: 907 kJ/mol
Entropy at 298.15 K (vibrations below 60 cm^-1 counted as 60): 578.9 J/(mol K)
Rotational constants (GHz): 0.649, 0.173, 0.159

41
C=C[C@@H](N[C@@H]1OCN[C@]2(N)CCC[C@@]12F)c1ccncn1 C14H20FN5O
H 0.41 -0.07 -1.48
C -4.01 -0.27 0.49
N 4.24 0.53 -3.87
C -2.66 -0.70 1.05
H 2.35 2.01 0.67
C 4.19 0.59 -1.48
H -0.80 -3.43 1.26
H -2.95 -0.74 3.04
H 2.22 -1.00 0.05
C 2.84 0.25 -1.52
N -2.40 -2.12 1.11
N 2.22 0.07 -2.69
N 0.63 0.27 -0.54
C -1.70 -0.00 0.07
H 5.90 0.97 -2.73
O -0.11 -1.73 0.45
C 2.95 0.22 -3.79
H -4.19 1.88 0.87
H 3.26 1.19 2.80
H 2.43 0.07 -4.73
C 4.85 0.71 -2.69
H -2.65 -2.53 0.21
C 2.48 0.94 0.85
H -1.93 1.88 -0.94
H 4.71 0.74 -0.54
C -0.26 -0.30 0.42
H -2.75 0.78 2.47
H -4.81 -0.40 1.22
C 2.96 0.51 2.01
F -1.94 -0.59 -1.19
H -0.04 0.10 1.41
H -0.77 -2.04 2.38
H -4.27 1.46 -0.83
H 3.07 -0.55 2.21
H -4.25 -0.85 -0.40
C -3.77 1.22 0.11
C -2.23 1.41 -0.01
C 2.03 0.04 -0.26
C -1.00 -2.37 1.36
H -1.83 2.01 0.81
N -2.41 -0.17 2.39

C=C[C@@H](NN)[C@@H](C)c1ccc(F)cc1C(F)F, C12H15F3N2:

Frequencies (harmonic, cm-1): 21, 46, 55, 70, 110, 126, 145, 150, 184, 198, 230, 248, 262, 290, 299, 324, 340, 381, 388, 435, 448, 500, 515, 549, 580, 595, 633, 656, 677, 741, 774, 823, 845, 850, 890, 911, 945, 960, 972, 987, 1000, 1033, 1040, 1058, 1069, 1083, 1101, 1133, 1147, 1183, 1189, 1196, 1217, 1261, 1283, 1304, 1308, 1315, 1322, 1350, 1388, 1395, 1401, 1415, 1422, 1441, 1465, 1502, 1511, 1520, 1540, 1641, 1664, 1685, 1690, 2910, 3042, 3093, 3105, 3120, 3130, 3147, 3165, 3186, 3217, 3232, 3243, 3414, 3531, 3560
Zero-point energy: 679 kJ/mol
Entropy at 298.15 K (vibrations below 60 cm^-1 counted as 60): 545.0 J/(mol K)
Rotational constants (GHz): 0.624, 0.312, 0.270

32
C=C[C@@H](NN)[C@@H](C)c1ccc(F)cc1C(F)F C12H15F3N2
F 2.45 2.44 1.81
C 0.76 -0.55 0.54
H -0.91 0.11 -3.29
H -2.52 -0.96 1.52
H 2.84 -3.07 -0.46
H -1.48 -2.23 0.88
F 0.73 1.50 2.77
F 4.76 -1.54 0.35
C 1.35 1.68 1.57
H 3.86 0.69 1.28
H 0.49 0.78 -1.41
C -1.49 -1.26 1.38
H 0.69 2.24 0.92
C 3.10 0.01 0.94
C -3.19 1.59 -0.87
C -1.28 -0.04 -0.84
H -0.86 0.74 1.08
H -1.04 -1.39 2.37
C -0.71 -0.21 0.59
N -0.50 0.98 -1.52
H -1.56 1.59 -3.08
N -0.72 1.05 -2.93
C 2.52 -2.12 -0.05
H -4.24 1.80 -0.81
C 1.75 0.34 1.00
C 1.18 -1.77 0.02
C 3.46 -1.22 0.41
C -2.73 0.34 -0.79
H -1.19 -1.01 -1.36
H -3.44 -0.47 -0.66
H -2.51 2.42 -1.01
H 0.44 -2.47 -0.34

C=C[C@@H](NO)OC(=O)[C@@]1(B(O)O)C[C@H](C(F)F)C[C@@H]2CSCC[C@@H]21, C14H22BF2NO5S:

Frequencies (harmonic, cm-1): 23, 29, 40, 53, 64, 69, 76, 93, 97, 104, 117, 124, 134, 157, 174, 181, 222, 228, 253, 258, 285, 293, 303, 323, 330, 346, 360, 369, 372, 435, 461, 488, 501, 534, 544, 554, 566, 595, 621, 638, 665, 684, 691, 704, 725, 758, 777, 800, 832, 856, 865, 900, 925, 932, 948, 960, 972, 977, 1002, 1007, 1015, 1019, 1022, 1029, 1038, 1048, 1063, 1081, 1097, 1119, 1128, 1138, 1142, 1161, 1170, 1178, 1190, 1208, 1213, 1241, 1260, 1264, 1294, 1309, 1318, 1321, 1326, 1339, 1343, 1353, 1356, 1366, 1372, 1382, 1390, 1396, 1413, 1424, 1424, 1434, 1444, 1453, 1472, 1483, 1487, 1500, 1513, 1522, 1694, 1775, 3010, 3033, 3040, 3045, 3055, 3057, 3063, 3063, 3073, 3084, 3087, 3091, 3105, 3109, 3110, 3155, 3176, 3252, 3495, 3809, 3832, 3845
Zero-point energy: 979 kJ/mol
Entropy at 298.15 K (vibrations below 60 cm^-1 counted as 60): 696.9 J/(mol K)
Rotational constants (GHz): 0.245, 0.167, 0.145

46
C=C[C@@H](NO)OC(=O)[C@@]1(B(O)O)C[C@H](C(F)F)C[C@@H]2CSCC[C@@H]21 C14H22BF2NO5S
H -0.20 2.82 -2.78
F -2.55 1.58 3.63
O -1.74 -0.85 -2.48
C -0.27 1.00 -0.39
O 3.04 -3.90 0.08
H 0.78 3.57 0.91
H -2.48 -0.90 1.54
C 1.35 2.75 0.49
H 1.40 0.63 0.88
H 2.00 -2.46 0.83
H -0.79 -1.02 -2.50
H 3.91 -3.78 -0.30
H 2.34 2.77 0.94
F -0.86 0.76 4.75
H 0.60 1.76 2.90
C 1.85 -2.90 -2.43
H -4.00 -0.43 -1.83
B -2.16 -0.47 -1.24
C -0.17 3.14 -1.74
C -1.15 -0.23 -0.02
C 0.64 1.41 0.77
C -0.11 1.55 2.10
C -1.71 0.51 3.72
O -0.35 -2.30 0.96
H -0.52 4.17 -1.69
C -0.29 -1.47 0.08
H 0.37 0.70 -1.22
H -2.61 0.81 1.16
H 3.32 -2.49 -3.87
C 3.01 -2.40 -2.84
C -1.90 -0.01 1.30
N 2.44 -2.60 -0.07
O 0.55 -1.59 -0.98
H 0.73 -3.63 -0.74
C -1.06 2.23 -0.88
H 3.66 -1.89 -2.15
H -1.93 1.94 -1.47
H -2.32 -0.36 3.99
H 1.18 -3.41 -3.13
H -0.78 2.41 2.04
S 1.59 3.08 -1.27
H -0.29 -0.53 2.61
H -1.45 2.78 -0.02
O -3.49 -0.27 -1.04
C 1.35 -2.78 -1.02
C -0.94 0.32 2.44